# Computed isomers (gas phase, 298.15 K)

## C12H13F (±0.6 kcal/mol)

isomer,relative enthalpy (kcal/mol)
Cc1ccc(/C=C/C=C/CF)cc1,0.0
Cc1ccc([C@@H]2C=C(CF)C2)cc1,13.7

## C10H12OS2 (±0.2 kcal/mol)

isomer,relative enthalpy (kcal/mol)
C=C[C@@H](O/C=C/SC)c1cccs1,0.0
C=C[C@@H](O/C=C\SC)c1cccs1,0.5

## C6H9FS (±0.18 kcal/mol)

isomer,relative enthalpy (kcal/mol)
FC/C=C(\S)C1CC1,0.0
FC/C=C(/S)C1CC1,1.5

## C12H17F3N4O3 (±0.9 kcal/mol)

isomer,relative enthalpy (kcal/mol)
CO[C@@]1(C(F)(F)F)CCN[C@H](COc2nccn2C(C)=O)N1,0.0
COC(=O)c1cnc(CN[C@@]2(CN)CCOC2)n1C(F)(F)F,6.9